**Bond lengths and angles of C1CCC[C@@H]2[C@@H](CC1)CCCCN2C[C@@H]1CCC[C@H]2SCN[C@@H]12, computed (isolated molecules, atoms numbered as in the SMILES, hydrogens last)**

| bond | length (Å) |
| --- | --- |
| C1-C2 | 1.536 |
| C2-C3 | 1.533 |
| C3-C4 | 1.526 |
| C4-C5 | 1.537 |
| C5-C6 | 1.533 |
| C6-C7 | 1.541 |
| C7-C8 | 1.530 |
| C6-C9 | 1.533 |
| C9-C10 | 1.534 |
| C10-C11 | 1.524 |
| C11-C12 | 1.553 |
| C12-N13 | 1.456 |
| N13-C14 | 1.448 |
| C14-C15 | 1.534 |
| C15-C16 | 1.529 |
| C16-C17 | 1.524 |
| C17-C18 | 1.525 |
| C18-C19 | 1.527 |
| C19-S20 | 1.820 |
| S20-C21 | 1.862 |
| C21-N22 | 1.442 |
| N22-C23 | 1.461 |
| C8-C1 | 1.531 |
| C23-C15 | 1.529 |
| N13-C5 | 1.468 |
| C23-C19 | 1.545 |

| angle | value (degrees) |
| --- | --- |
| C2-C1-C8 | 116.1 |
| C1-C2-C3 | 114.8 |
| C2-C3-C4 | 117.1 |
| C3-C4-C5 | 119.1 |
| C4-C5-C6 | 114.2 |
| C4-C5-N13 | 114.7 |
| C6-C5-N13 | 110.3 |
| C5-C6-C7 | 112.1 |
| C5-C6-C9 | 112.1 |
| C7-C6-C9 | 110.0 |
| C6-C7-C8 | 115.0 |
| C7-C8-C1 | 118.7 |
| C6-C9-C10 | 115.8 |
| C9-C10-C11 | 112.7 |